Computed positions (Å), a relaxed molecule. Atoms in the order of the SMILES, hydrogens last

{"atoms": ["C", "P", "C", "C", "C", "N", "C", "C", "C", "C", "C", "C", "H", "H", "H", "H", "H", "H", "H", "H", "H", "H", "H", "H"],
 "positions": [[-2.847, 0.07, -0.728], [-1.604, 1.23, -1.43], [-0.942, 0.182, -2.789], [-0.279, 1.119, -0.211], [0.262, 2.247, 0.355], [1.24, 1.912, 1.253], [1.364, 0.542, 1.294], [2.219, -0.251, 2.057], [2.121, -1.622, 1.9], [1.197, -2.185, 1.004], [0.353, -1.389, 0.25], [0.425, 0.005, 0.387], [-3.678, -0.018, -1.428], [-3.231, 0.486, 0.202], [-2.443, -0.922, -0.531], [-0.655, -0.816, -2.457], [-0.072, 0.671, -3.223], [-1.702, 0.091, -3.565], [0.004, 3.278, 0.174], [1.784, 2.561, 1.791], [2.928, 0.185, 2.746], [2.765, -2.272, 2.476], [1.145, -3.26, 0.904], [-0.352, -1.844, -0.432]]}

Bonds of each atom but hydrogen, with their lengths:
C1: P2 1.839, H13 1.090, H14 1.089, H15 1.089
P2: C1 1.839, C3 1.839, C4 1.804
C3: P2 1.839, H16 1.090, H17 1.088, H18 1.090
C4: P2 1.804, C5 1.373, C12 1.447
C5: C4 1.373, N6 1.369, H19 1.078
N6: C5 1.369, C7 1.376, H20 1.003
C7: N6 1.376, C8 1.394, C12 1.412
C8: C7 1.394, C9 1.383, H21 1.081
C9: C8 1.383, C10 1.405, H22 1.081
C10: C9 1.405, C11 1.384, H23 1.081
C11: C10 1.384, C12 1.403, H24 1.081
C12: C4 1.447, C7 1.412, C11 1.403

Aromatic bonds: C4:C5, C4:C12, C5:N6, N6:C7, C7:C8, C7:C12, C8:C9, C9:C10, C10:C11, C11:C12

SMILES: CP(C)c1c[nH]c2ccccc12